Relaxed molecules: calculated positions (Å); atoms in the order of the SMILES, hydrogens last

atom x y z
F1 1.261 -2.235 -0.741
C2 -0.062 -1.906 -0.791
F3 -0.534 -2.362 -1.983
C4 -0.242 -0.410 -0.693
C5 0.455 0.325 -1.832
C6 0.073 1.799 -1.813
C7 0.169 2.374 -0.430
C8 0.273 1.623 0.667
C9 0.243 0.118 0.661
C10 -0.630 -0.367 1.791
C11 -0.261 -1.517 2.617
O12 -0.098 -0.182 3.102
H13 -0.567 -2.463 -0.003
H14 -1.322 -0.232 -0.768
H15 1.535 0.225 -1.706
H16 0.193 -0.125 -2.788
H17 0.720 2.362 -2.487
H18 -0.945 1.930 -2.193
H19 0.164 3.453 -0.332
H20 0.372 2.091 1.640
H21 1.253 -0.259 0.851
H22 -1.684 -0.112 1.710
H23 -1.031 -2.091 3.117
H24 0.664 -2.038 2.403

Bonds of each atom but hydrogen, with their lengths:
F1: C2 1.364
C2: F1 1.364, F3 1.361, C4 1.510, H13 1.089
F3: C2 1.361
C4: C2 1.510, C5 1.524, C9 1.532, H14 1.097
C5: C4 1.524, C6 1.523, H15 1.092, H16 1.089
C6: C5 1.523, C7 1.501, H17 1.091, H18 1.094
C7: C6 1.501, C8 1.334, H19 1.083
C8: C7 1.334, C9 1.505, H20 1.084
C9: C4 1.532, C8 1.505, C10 1.508, H21 1.095
C10: C9 1.508, C11 1.463, O12 1.427, H22 1.087
C11: C10 1.463, O12 1.430, H23 1.083, H24 1.083
O12: C10 1.427, C11 1.430

Double bond: C7=C8

SMILES: FC(F)[C@@H]1CCC=C[C@H]1[C@H]1CO1

---

atom x y z
C1 -4.202 -2.811 -2.214
O2 -4.238 -2.213 -0.932
C3 -3.165 -1.460 -0.577
C4 -3.229 -0.870 0.689
C5 -2.187 -0.086 1.141
C6 -1.052 0.132 0.348
C7 0.042 0.955 0.838
C8 0.265 1.628 2.003
C9 1.546 2.251 1.874
C10 2.015 1.921 0.645
C11 3.275 2.186 -0.088
C12 4.082 0.926 -0.391
C13 4.143 -0.124 0.686
O14 4.657 0.806 -1.448
O15 1.109 1.129 0.001
C16 -1.001 -0.460 -0.910
C17 -2.046 -1.254 -1.378
H18 -4.126 -2.057 -2.998
H19 -3.368 -3.509 -2.300
H20 -5.138 -3.349 -2.319
H21 -4.105 -1.041 1.296
H22 -2.252 0.364 2.123
H23 -0.398 1.675 2.847
H24 2.052 2.865 2.599
H25 3.095 2.693 -1.035
H26 3.900 2.834 0.530
H27 4.415 0.327 1.640
H28 3.156 -0.569 0.815
H29 4.860 -0.889 0.409
H30 -0.135 -0.303 -1.537
H31 -1.970 -1.697 -2.357

Bonds of each atom but hydrogen, with their lengths:
C1: O2 1.415, H18 1.090, H19 1.091, H20 1.085
O2: C1 1.415, C3 1.358
C3: O2 1.358, C4 1.398, C17 1.391
C4: C3 1.398, C5 1.380, H21 1.079
C5: C4 1.380, C6 1.402, H22 1.082
C6: C5 1.402, C7 1.454, C16 1.391
C7: C6 1.454, C8 1.364, O15 1.367
C8: C7 1.364, C9 1.430, H23 1.074
C9: C8 1.430, C10 1.356, H24 1.076
C10: C9 1.356, C11 1.482, O15 1.365
C11: C10 1.482, C12 1.527, H25 1.089, H26 1.092
C12: C11 1.527, C13 1.505, O14 1.209
C13: C12 1.505, H27 1.090, H28 1.090, H29 1.084
O14: C12 1.209
O15: C7 1.367, C10 1.365
C16: C6 1.391, C17 1.393, H30 1.081
C17: C3 1.391, C16 1.393, H31 1.077

Double bond: C12=O14
Aromatic bonds: C3:C4, C3:C17, C4:C5, C5:C6, C6:C16, C7:C8, C7:O15, C8:C9, C9:C10, C10:O15, C16:C17

SMILES: COc1ccc(-c2ccc(CC(C)=O)o2)cc1

---

atom x y z
C1 -2.465 -1.988 0.443
C2 -1.605 -1.360 -0.646
C3 -0.301 -0.865 -0.093
O4 -0.364 0.345 0.672
C5 0.348 0.349 -0.578
C6 1.836 0.520 -0.500
O7 2.244 1.867 -0.513
C8 1.865 2.561 0.661
H9 -1.963 -2.846 0.890
H10 -3.420 -2.327 0.045
H11 -2.662 -1.264 1.233
H12 -1.398 -2.089 -1.433
H13 -2.127 -0.521 -1.105
H14 0.335 -1.622 0.361
H15 -0.147 0.917 -1.360
H16 2.198 0.013 0.403
H17 2.299 0.059 -1.373
H18 0.781 2.640 0.752
H19 2.297 3.555 0.590
H20 2.250 2.058 1.551

Bonds of each atom but hydrogen, with their lengths:
C1: C2 1.523, H9 1.090, H10 1.089, H11 1.090
C2: C1 1.523, C3 1.500, H12 1.093, H13 1.090
C3: C2 1.500, O4 1.433, C5 1.460, H14 1.088
O4: C3 1.433, C5 1.439
C5: C3 1.460, O4 1.439, C6 1.500, H15 1.086
C6: C5 1.500, O7 1.407, H16 1.097, H17 1.090
O7: C6 1.407, C8 1.415
C8: O7 1.415, H18 1.091, H19 1.086, H20 1.092

SMILES: CC[C@@H]1O[C@H]1COC

---

atom x y z
C1 0.706 -3.548 1.460
C2 -0.145 -2.680 0.918
C3 0.320 -1.541 0.088
Cl4 -0.280 -1.728 -1.594
O5 -0.214 -0.352 0.629
C6 0.419 0.793 0.266
O7 1.437 0.820 -0.371
C8 -0.345 2.000 0.719
S9 -1.655 2.377 -0.469
C10 -0.650 2.757 -1.914
H11 0.356 -4.376 2.057
H12 1.774 -3.451 1.316
H13 -1.215 -2.767 1.049
H14 1.401 -1.474 0.015
H15 -0.841 1.807 1.667
H16 0.339 2.841 0.809
H17 0.031 3.578 -1.704
H18 -1.346 3.058 -2.693
H19 -0.092 1.886 -2.247

Bonds of each atom but hydrogen, with their lengths:
C1: C2 1.331, H11 1.079, H12 1.082
C2: C1 1.331, C3 1.484, H13 1.081
C3: C2 1.484, Cl4 1.796, O5 1.411, H14 1.086
Cl4: C3 1.796
O5: C3 1.411, C6 1.358
C6: O5 1.358, O7 1.201, C8 1.499
O7: C6 1.201
C8: C6 1.499, S9 1.808, H15 1.087, H16 1.088
S9: C8 1.808, C10 1.801
C10: S9 1.801, H17 1.087, H18 1.087, H19 1.087

Double bonds: C1=C2, C6=O7

C3 [C@@H]: H14, Cl4, O5 clockwise seen from C2

SMILES: C=C[C@@H](Cl)OC(=O)CSC